# Computed bond dissociation enthalpy by substituent (isolated molecules, 298.15 K, ±2 kJ/mol)

| substituent | molecule | product | bond dissociation enthalpy (kJ/mol) |
| --- | --- | --- | --- |
| aminomethyl | NCc1cccc(S)c1 | NCc1[c]ccc(S)c1 + [H] | 473 |
| H | thiophenol, Sc1ccccc1 | Sc1cc[c]cc1 + [H] | 474 |
| dimethylamino | CN(C)c1cccc(S)c1 | CN(C)c1[c]ccc(S)c1 + [H] | 468 |
| methyl | Cc1cccc(S)c1 | Cc1[c]ccc(S)c1 + [H] | 474 |
| acetyl | CC(=O)c1cccc(S)c1 | CC(=O)c1[c]ccc(S)c1 + [H] | 471 |
| ethynyl | C#Cc1cccc(S)c1 | C#Cc1[c]ccc(S)c1 + [H] | 480 |
| 2-oxopropyl | CC(=O)Cc1cccc(S)c1 | CC(=O)Cc1[c]ccc(S)c1 + [H] | 475 |
| benzyl | Sc1cccc(Cc2ccccc2)c1 | Sc1cc[c]c(Cc2ccccc2)c1 + [H] | 474 |